**Conformers (computed, gas phase, atoms numbered as in the SMILES, hydrogens last, ±0.1 kcal/mol)**

COC(=O)[C@@H]1CNc2ccnc(F)c21:

| conformer | shape | relative energy (kcal/mol) |
| --- | --- | --- |
| 1 | C1-O2-C3-O4 4°; O2-C3-C5-C6 -143° | 0.00 |
| 2 | C1-O2-C3-O4 -1°; O2-C3-C5-C6 151° | 0.06 |

C=CO[C@@H](/C=C/CF)CC:

| conformer | shape | relative energy (kcal/mol) |
| --- | --- | --- |
| 1 | C1-C2-O3-C4 -7°; C2-O3-C4-C5 81°; O3-C4-C5-C6 7°; C5-C6-C7-F8 122°; O3-C4-C9-C10 64° | 0.00 |
| 2 | C1-C2-O3-C4 -7°; C2-O3-C4-C5 81°; O3-C4-C5-C6 6°; C5-C6-C7-F8 -1°; O3-C4-C9-C10 -60° | 0.03 |
| 3 | C1-C2-O3-C4 0°; C2-O3-C4-C5 76°; O3-C4-C5-C6 -132°; C5-C6-C7-F8 122°; O3-C4-C9-C10 175° | 0.09 |
| 4 | C1-C2-O3-C4 -173°; C2-O3-C4-C5 78°; O3-C4-C5-C6 7°; C5-C6-C7-F8 0°; O3-C4-C9-C10 64° | 0.28 |
| 5 | C1-C2-O3-C4 1°; C2-O3-C4-C5 158°; O3-C4-C5-C6 -127°; C5-C6-C7-F8 122°; O3-C4-C9-C10 170° | 0.65 |

CC(C)CSSCc1ccc(C#N)cc1:

| conformer | shape | relative energy (kcal/mol) |
| --- | --- | --- |
| 1 | C1-C2-C4-S5 -62°; C2-C4-S5-S6 -54°; C4-S5-S6-C7 -88°; S5-S6-C7-C8 61°; S6-C7-C8-C9 70° | 0.00 |
| 2 | C1-C2-C4-S5 -172°; C2-C4-S5-S6 65°; C4-S5-S6-C7 90°; S5-S6-C7-C8 -60°; S6-C7-C8-C9 102° | 0.01 |
| 3 | C1-C2-C4-S5 -171°; C2-C4-S5-S6 177°; C4-S5-S6-C7 92°; S5-S6-C7-C8 -58°; S6-C7-C8-C9 100° | 0.52 |
| 4 | C1-C2-C4-S5 -63°; C2-C4-S5-S6 -163°; C4-S5-S6-C7 90°; S5-S6-C7-C8 -59°; S6-C7-C8-C9 -77° | 0.55 |
| 5 | C1-C2-C4-S5 -63°; C2-C4-S5-S6 -89°; C4-S5-S6-C7 105°; S5-S6-C7-C8 -68°; S6-C7-C8-C9 108° | 0.71 |